# Bond dissociation enthalpies (computed, gas phase, 298.15 K, ±0.02 eV)

## CC(=O)CC#CCC=O

| bond | radicals formed | bond dissociation enthalpy (eV) |
| --- | --- | --- |
| C-C | [CH3] (methyl radical) + O=[C]CC#CCC=O | 3.707 |
| C-C | C[C]=O (acetyl radical) + [CH2]C#CCC=O | 3.093 |
| C-C | [CH2]C(C)=O + [C]#CCC=O | 5.132 |
| C-C | [C]#CCC(C)=O + [CH2]C=O | 5.057 |
| C-C | [CH2]C#CCC(C)=O + [CH]=O (formyl radical) | 3.066 |
| C-H | [CH2]C(=O)CC#CCC=O + [H] (hydrogen atom) | 4.163 |
| C-H | CC(=O)[CH]C#CCC=O + [H] (hydrogen atom) | 3.624 |
| C-H | CC(=O)CC#C[CH]C=O + [H] (hydrogen atom) | 3.569 |
| C-H | CC(=O)CC#CC[C]=O + [H] (hydrogen atom) | 3.868 |

## CC(=O)CC#CCCN

| bond | radicals formed | bond dissociation enthalpy (eV) |
| --- | --- | --- |
| C-C | [CH3] (methyl radical) + NCCC#CC[C]=O | 3.692 |
| C-C | C[C]=O (acetyl radical) + [CH2]C#CCCN | 3.102 |
| C-C | [CH2]C(C)=O + [C]#CCCN | 5.112 |
| C-C | [C]#CCC(C)=O + [CH2]CN | 5.484 |
| C-C | [CH2]C#CCC(C)=O + [CH2]N | 3.131 |
| C-N | [CH2]CC#CCC(C)=O + [NH2] (amino radical) | 3.795 |
| C-H | [CH2]C(=O)CC#CCCN + [H] (hydrogen atom) | 4.179 |
| C-H | CC(=O)[CH]C#CCCN + [H] (hydrogen atom) | 3.606 |
| C-H | CC(=O)CC#C[CH]CN + [H] (hydrogen atom) | 3.891 |
| C-H | CC(=O)CC#CC[CH]N + [H] (hydrogen atom) | 4.027 |
| N-H | CC(=O)CC#CCC[NH] + [H] (hydrogen atom) | 4.365 |

## CC(=O)CC#CCCl

| bond | radicals formed | bond dissociation enthalpy (eV) |
| --- | --- | --- |
| C-C | [CH3] (methyl radical) + O=[C]CC#CCCl | 3.728 |
| C-C | C[C]=O (acetyl radical) + [CH2]C#CCCl | 3.093 |
| C-C | [CH2]C(C)=O + [C]#CCCl | 5.166 |
| C-C | [C]#CCC(C)=O + [CH2]Cl | 5.229 |
| C-Cl | [CH2]C#CCC(C)=O + [Cl] (chlorine atom) | 3.036 |
| C-H | [CH2]C(=O)CC#CCCl + [H] (hydrogen atom) | 4.153 |
| C-H | CC(=O)[CH]C#CCCl + [H] (hydrogen atom) | 3.631 |
| C-H | CC(=O)CC#C[CH]Cl + [H] (hydrogen atom) | 3.775 |

## CC(=O)CC#CCO

| bond | radicals formed | bond dissociation enthalpy (eV) |
| --- | --- | --- |
| C-C | [CH3] (methyl radical) + O=[C]CC#CCO | 3.713 |
| C-C | C[C]=O (acetyl radical) + [CH2]C#CCO | 3.095 |
| C-C | [CH2]C(C)=O + [C]#CCO | 5.125 |
| C-C | [C]#CCC(C)=O + [CH2]O | 5.195 |
| C-O | [CH2]C#CCC(C)=O + [OH] (hydroxyl radical) | 3.495 |
| C-H | [CH2]C(=O)CC#CCO + [H] (hydrogen atom) | 4.162 |
| C-H | CC(=O)[CH]C#CCO + [H] (hydrogen atom) | 3.616 |
| C-H | CC(=O)CC#C[CH]O + [H] (hydrogen atom) | 3.622 |
| O-H | CC(=O)CC#CC[O] + [H] (hydrogen atom) | 4.602 |

## CC(=O)CC#CCS(C)(=O)=O

| bond | radicals formed | bond dissociation enthalpy (eV) |
| --- | --- | --- |
| C-C | [CH3] (methyl radical) + CS(=O)(=O)CC#CC[C]=O | 3.730 |
| C-C | C[C]=O (acetyl radical) + [CH2]C#CCS(C)(=O)=O | 3.143 |
| C-C | [CH2]C(C)=O + [C]#CCS(C)(=O)=O | 5.229 |
| C-C | [C]#CCC(C)=O + [CH2]S(C)(=O)=O | 5.527 |
| C-S | [CH2]C#CCC(C)=O + C[S](=O)=O | 2.605 |
| C-S | CC(=O)CC#CC[S](=O)=O + [CH3] (methyl radical) | 3.174 |
| C-H | [CH2]C(=O)CC#CCS(C)(=O)=O + [H] (hydrogen atom) | 4.155 |
| C-H | CC(=O)[CH]C#CCS(C)(=O)=O + [H] (hydrogen atom) | 3.666 |
| C-H | CC(=O)CC#C[CH]S(C)(=O)=O + [H] (hydrogen atom) | 3.933 |
| C-H | [CH2]S(=O)(=O)CC#CCC(C)=O + [H] (hydrogen atom) | 4.527 |

## CC(=O)CC#CCc1ccc(N)cc1

| bond | radicals formed | bond dissociation enthalpy (eV) |
| --- | --- | --- |
| C-C | [CH3] (methyl radical) + Nc1ccc(CC#CC[C]=O)cc1 | 3.740 |
| C-C | C[C]=O (acetyl radical) + [CH2]C#CCc1ccc(N)cc1 | 3.125 |
| C-C | [CH2]C(C)=O + [C]#CCc1ccc(N)cc1 | 5.139 |
| C-C | [C]#CCC(C)=O + [CH2]c1ccc(N)cc1 | 4.847 |
| C-C | [CH2]C#CCC(C)=O + Nc1cc[c]cc1 | 3.987 |
| C-N | CC(=O)CC#CCc1cc[c]cc1 + [NH2] (amino radical) | 4.518 |
| C-H | [CH2]C(=O)CC#CCc1ccc(N)cc1 + [H] (hydrogen atom) | 4.152 |
| C-H | CC(=O)[CH]C#CCc1ccc(N)cc1 + [H] (hydrogen atom) | 3.585 |
| C-H | CC(=O)CC#C[CH]c1ccc(N)cc1 + [H] (hydrogen atom) | 3.382 |
| C-H | CC(=O)CC#CCc1[c]cc(N)cc1 + [H] (hydrogen atom) | 4.885 |
| C-H | CC(=O)CC#CCc1c[c]c(N)cc1 + [H] (hydrogen atom) | 4.905 |
| N-H | CC(=O)CC#CCc1ccc([NH])cc1 + [H] (hydrogen atom) | 3.937 |